Conformers, computed (isolated molecules, atoms numbered as in the SMILES, hydrogens last, machine-learned potential, ±0.4 kJ/mol)

**CO[C@@H]1Cc2c(F)cccc2[C@@](NO)([C@H](C)Cl)C1**

conformer  shape                                                                                                                  ΔE (kJ/mol)
1          C1-O2-C3-C4 -66°; C11-C12-N13-O14 180°; C12-N13-O14-H29 -111°; C11-C12-C15-C16 44°; hydrogen bond N13-H···O2 2.24 Å    0.0
2          C1-O2-C3-C4 -65°; C11-C12-N13-O14 -167°; C12-N13-O14-H29 -132°; C11-C12-C15-C16 177°; hydrogen bond N13-H···O2 2.29 Å  3.5
3          C1-O2-C3-C4 -156°; C11-C12-N13-O14 -172°; C12-N13-O14-H29 103°; C11-C12-C15-C16 60°; hydrogen bond O14-H···O2 2.07 Å   8.6
4          C1-O2-C3-C4 -70°; C11-C12-N13-O14 -62°; C12-N13-O14-H29 108°; C11-C12-C15-C16 -177°                                    11.7
5          C1-O2-C3-C4 -63°; C11-C12-N13-O14 -40°; C12-N13-O14-H29 -63°; C11-C12-C15-C16 -180°; hydrogen bond O14-H···O2 1.85 Å   12.1

**CO[C@@H]1Cc2c(F)cccc2[C@](NO)([C@H](C)Cl)C1**

conformer  shape                                                                                 ΔE (kJ/mol)
1          C1-O2-C3-C4 -165°; C11-C12-N13-O14 74°; C12-N13-O14-H29 -116°; C11-C12-C15-C16 -57°   0.0
2          C1-O2-C3-C4 -70°; C11-C12-N13-O14 -65°; C12-N13-O14-H29 -117°; C11-C12-C15-C16 -62°   11.5
3          C1-O2-C3-C4 -165°; C11-C12-N13-O14 58°; C12-N13-O14-H29 128°; C11-C12-C15-C16 -54°    15.6
4          C1-O2-C3-C4 -163°; C11-C12-N13-O14 -167°; C12-N13-O14-H29 -126°; C11-C12-C15-C16 74°  15.8
5          C1-O2-C3-C4 -65°; C11-C12-N13-O14 -61°; C12-N13-O14-H29 -119°; C11-C12-C15-C16 -63°   16.2

**CO[C@@H]1Cc2c(cncc2[Si](C)(C)CO)NCN1**

conformer  shape                                                                                   ΔE (kJ/mol)
1          C1-O2-C3-C4 -168°; C9-C10-Si11-C12 122°; C10-Si11-C14-O15 46°; Si11-C14-O15-H35 -44°    0.0
2          C1-O2-C3-C4 -168°; C9-C10-Si11-C12 126°; C10-Si11-C14-O15 179°; Si11-C14-O15-H35 -176°  0.4
3          C1-O2-C3-C4 -168°; C9-C10-Si11-C12 126°; C10-Si11-C14-O15 61°; Si11-C14-O15-H35 179°    3.4
4          C1-O2-C3-C4 55°; C9-C10-Si11-C12 114°; C10-Si11-C14-O15 178°; Si11-C14-O15-H35 179°     16.0
5          C1-O2-C3-C4 -170°; C9-C10-Si11-C12 -6°; C10-Si11-C14-O15 -50°; Si11-C14-O15-H35 46°     16.3

**CO[C@@H]1Cc2cc(C)c(P(C)C)cc2C[C@@H]1CNC(N)=O**

conformer  shape                                                                                                     ΔE (kJ/mol)
1          C1-O2-C3-C4 -86°; C7-C9-P10-C11 179°; C15-C16-C17-N18 166°; C16-C17-N18-C19 97°; C17-N18-C19-N20 -174°    0.0
2          C1-O2-C3-C4 -174°; C7-C9-P10-C11 179°; C15-C16-C17-N18 70°; C16-C17-N18-C19 80°; C17-N18-C19-N20 171°     0.6
3          C1-O2-C3-C4 -65°; C7-C9-P10-C11 -179°; C15-C16-C17-N18 -177°; C16-C17-N18-C19 -70°; C17-N18-C19-N20 170°  0.9
4          C1-O2-C3-C4 -175°; C7-C9-P10-C11 -130°; C15-C16-C17-N18 68°; C16-C17-N18-C19 70°; C17-N18-C19-N20 -171°   2.8
5          C1-O2-C3-C4 -71°; C7-C9-P10-C11 79°; C15-C16-C17-N18 64°; C16-C17-N18-C19 81°; C17-N18-C19-N20 171°       3.2

**CO[C@@H]1Cc2cc(C)c(P(C)C)cc2C[C@H]1CNC(N)=O**

conformer  shape                                                                                                                                     ΔE (kJ/mol)
1          C1-O2-C3-C4 -68°; C7-C9-P10-C11 178°; C15-C16-C17-N18 -160°; C16-C17-N18-C19 83°; C17-N18-C19-N20 -167°; hydrogen bond N18-H···O2 2.16 Å  0.0
2          C1-O2-C3-C4 -75°; C7-C9-P10-C11 179°; C15-C16-C17-N18 -170°; C16-C17-N18-C19 -100°; C17-N18-C19-N20 173°                                  7.2
3          C1-O2-C3-C4 -69°; C7-C9-P10-C11 -80°; C15-C16-C17-N18 -60°; C16-C17-N18-C19 102°; C17-N18-C19-N20 171°                                    7.5
4          C1-O2-C3-C4 -68°; C7-C9-P10-C11 180°; C15-C16-C17-N18 -163°; C16-C17-N18-C19 159°; C17-N18-C19-N20 -9°; hydrogen bond N18-H···O2 2.10 Å   12.5
5          C1-O2-C3-C4 -79°; C7-C9-P10-C11 -137°; C15-C16-C17-N18 -68°; C16-C17-N18-C19 -75°; C17-N18-C19-N20 170°                                   13.2

**CO[C@@H]1Cc2cc(O)ccc2[C@@H]1C(C)=O**

conformer  shape                                                       ΔE (kJ/mol)
1          C1-O2-C3-C4 -167°; C6-C7-O8-H23 180°; C11-C12-C13-C14 -51°  0.0
2          C1-O2-C3-C4 -69°; C6-C7-O8-H23 0°; C11-C12-C13-C14 -61°     5.9
3          C1-O2-C3-C4 -66°; C6-C7-O8-H23 -179°; C11-C12-C13-C14 151°  6.0
4          C1-O2-C3-C4 -66°; C6-C7-O8-H23 -1°; C11-C12-C13-C14 150°    6.3
5          C1-O2-C3-C4 -83°; C6-C7-O8-H23 180°; C11-C12-C13-C14 -26°   7.2